Conformers, computed (gas phase, atoms numbered as in the SMILES, hydrogens last, ±0.4 kJ/mol)

**C=CCc1ccc(C(=C)C)cc1**

conformer,shape,relative energy (kJ/mol)
1,C1-C2-C3-C4 1°; C2-C3-C4-C5 85°; C6-C7-C8-C9 152°,0.0
2,C1-C2-C3-C4 119°; C2-C3-C4-C5 124°; C6-C7-C8-C9 29°,0.5
3,C1-C2-C3-C4 -120°; C2-C3-C4-C5 71°; C6-C7-C8-C9 -148°,0.9

**CN[C@H]1CCN[C@H](NC(C)=O)C1**

conformer,shape,relative energy (kJ/mol)
1,C1-N2-C3-C4 -60°; N6-C7-N8-C9 64°; C7-N8-C9-C10 177°; N2 on C3 equatorial; N8 on C7 axial,0.0
2,C1-N2-C3-C4 74°; N6-C7-N8-C9 158°; C7-N8-C9-C10 178°; N2 on C3 equatorial; N8 on C7 axial,3.8
3,C1-N2-C3-C4 170°; N6-C7-N8-C9 161°; C7-N8-C9-C10 -178°,20.1
4,C1-N2-C3-C4 -66°; N6-C7-N8-C9 159°; C7-N8-C9-C10 178°,24.4
5,C1-N2-C3-C4 -78°; N6-C7-N8-C9 160°; C7-N8-C9-C10 -178°,24.4

**CN[C@H]1CCN[C@@H](NC(C)=O)C1**

conformer,shape,relative energy (kJ/mol)
1,C1-N2-C3-C4 72°; N6-C7-N8-C9 -157°; C7-N8-C9-C10 -174°; N2 on C3 equatorial; N8 on C7 equatorial,0.0
2,C1-N2-C3-C4 173°; N6-C7-N8-C9 -156°; C7-N8-C9-C10 -174°; N2 on C3 equatorial; N8 on C7 equatorial,2.1
3,C1-N2-C3-C4 62°; N6-C7-N8-C9 -143°; C7-N8-C9-C10 -174°; N2 on C3 equatorial; N8 on C7 equatorial,3.0
4,C1-N2-C3-C4 72°; N6-C7-N8-C9 -165°; C7-N8-C9-C10 170°; N2 on C3 equatorial; N8 on C7 equatorial,6.8
5,C1-N2-C3-C4 171°; N6-C7-N8-C9 -164°; C7-N8-C9-C10 171°; N2 on C3 equatorial; N8 on C7 equatorial,9.8

**CNN(c1cocn1)[P@](C)COC**

conformer,shape,relative energy (kJ/mol)
1,C1-N2-N3-C4 -60°; N2-N3-C4-C5 150°; N2-N3-P9-C10 52°; N3-P9-C11-O12 -74°; P9-C11-O12-C13 179°,0.0
2,C1-N2-N3-C4 -131°; N2-N3-C4-C5 3°; N2-N3-P9-C10 -151°; N3-P9-C11-O12 -66°; P9-C11-O12-C13 175°,2.6
3,C1-N2-N3-C4 76°; N2-N3-C4-C5 -172°; N2-N3-P9-C10 48°; N3-P9-C11-O12 172°; P9-C11-O12-C13 179°,3.7
4,C1-N2-N3-C4 119°; N2-N3-C4-C5 3°; N2-N3-P9-C10 -119°; N3-P9-C11-O12 -173°; P9-C11-O12-C13 81°,7.0
5,C1-N2-N3-C4 -101°; N2-N3-C4-C5 -4°; N2-N3-P9-C10 -123°; N3-P9-C11-O12 -178°; P9-C11-O12-C13 -178°,7.2

**CCNC(=O)c1cccc(C2CC2)c1**

conformer,shape,relative energy (kJ/mol)
1,C1-C2-N3-C4 -83°; C2-N3-C4-O5 0°; N3-C4-C6-C7 -24°; C9-C10-C11-C12 144°,0.0
2,C1-C2-N3-C4 -78°; C2-N3-C4-O5 -5°; N3-C4-C6-C7 25°; C9-C10-C11-C12 34°,0.4
3,C1-C2-N3-C4 78°; C2-N3-C4-O5 6°; N3-C4-C6-C7 154°; C9-C10-C11-C12 142°,1.3
4,C1-C2-N3-C4 170°; C2-N3-C4-O5 -5°; N3-C4-C6-C7 22°; C9-C10-C11-C12 -36°,2.3
5,C1-C2-N3-C4 78°; C2-N3-C4-O5 5°; N3-C4-C6-C7 157°; C9-C10-C11-C12 54°,4.6

**CCCC[C@H](Cl)c1ccc(C)cc1**

conformer,shape,relative energy (kJ/mol)
1,C1-C2-C3-C4 179°; C2-C3-C4-C5 179°; C3-C4-C5-Cl6 -176°; C4-C5-C7-C8 -117°,0.0
2,C1-C2-C3-C4 174°; C2-C3-C4-C5 62°; C3-C4-C5-Cl6 -179°; C4-C5-C7-C8 -120°,1.0
3,C1-C2-C3-C4 -177°; C2-C3-C4-C5 -59°; C3-C4-C5-Cl6 -58°; C4-C5-C7-C8 -113°,1.8
4,C1-C2-C3-C4 -64°; C2-C3-C4-C5 -179°; C3-C4-C5-Cl6 -174°; C4-C5-C7-C8 -123°,2.9
5,C1-C2-C3-C4 62°; C2-C3-C4-C5 176°; C3-C4-C5-Cl6 -64°; C4-C5-C7-C8 -119°,3.7